Conformers, computed (gas phase, atoms numbered as in the SMILES, hydrogens last, machine-learned potential, ±0.1 kcal/mol):

C[C@H](F)CC(N)=O

conformer	shape	ΔE (kcal/mol)
1	C1-C2-C4-C5 51°; C2-C4-C5-N6 64°; C4-C5-N6-H14 -174°	0.00
2	C1-C2-C4-C5 -171°; C2-C4-C5-N6 -50°; C4-C5-N6-H14 177°	0.08
3	C1-C2-C4-C5 -69°; C2-C4-C5-N6 157°; C4-C5-N6-H14 173°	0.71
4	C1-C2-C4-C5 -74°; C2-C4-C5-N6 -111°; C4-C5-N6-H14 -177°	1.62

CC[C@H]1CC[C@@H](S(C)(=O)=O)[C@H]1C(=O)Oc1nnno1

conformer	shape	ΔE (kcal/mol)
1	C1-C2-C3-C4 178°; C5-C6-S7-C8 179°; C6-C11-C12-O13 -119°; C11-C12-O14-C15 179°; C12-O14-C15-N16 -114°	0.00
2	C1-C2-C3-C4 -180°; C5-C6-S7-C8 -55°; C6-C11-C12-O13 68°; C11-C12-O14-C15 -178°; C12-O14-C15-N16 98°	0.21
3	C1-C2-C3-C4 64°; C5-C6-S7-C8 -56°; C6-C11-C12-O13 69°; C11-C12-O14-C15 -179°; C12-O14-C15-N16 103°	0.61
4	C1-C2-C3-C4 64°; C5-C6-S7-C8 -56°; C6-C11-C12-O13 -129°; C11-C12-O14-C15 -179°; C12-O14-C15-N16 -127°	1.30
5	C1-C2-C3-C4 63°; C5-C6-S7-C8 179°; C6-C11-C12-O13 -113°; C11-C12-O14-C15 -173°; C12-O14-C15-N16 147°	1.39

C[P@](COC(=O)[C@]12CC[C@@H]1OCNC2)[C@H]1OC[C@@H](C(=O)O)S1

conformer	shape	ΔE (kcal/mol)
1	C1-P2-C3-O4 -54°; P2-C3-O4-C5 95°; C3-O4-C5-O6 3°; O4-C5-C7-C8 -114°; C1-P2-C15-O16 174°; C5 on C7 axial; C8 on C7 equatorial; C9 on C10 equatorial	0.00
2	C1-P2-C3-O4 -54°; P2-C3-O4-C5 138°; C3-O4-C5-O6 3°; O4-C5-C7-C8 -101°; C1-P2-C15-O16 37°; C5 on C7 axial; C8 on C7 equatorial; C9 on C10 equatorial	0.25
3	C1-P2-C3-O4 -49°; P2-C3-O4-C5 167°; C3-O4-C5-O6 -4°; O4-C5-C7-C8 71°; C1-P2-C15-O16 54°; C5 on C7 axial; C8 on C7 equatorial; C9 on C10 equatorial	0.30
4	C1-P2-C3-O4 -35°; P2-C3-O4-C5 175°; C3-O4-C5-O6 7°; O4-C5-C7-C8 -124°; C1-P2-C15-O16 50°; C5 on C7 axial; C8 on C7 equatorial; C9 on C10 equatorial	1.47
5	C1-P2-C3-O4 124°; P2-C3-O4-C5 -66°; C3-O4-C5-O6 2°; O4-C5-C7-C8 -168°; C1-P2-C15-O16 58°	1.96